Distorted molecules, calculated positions (Å) and forces (meV/Å, ±9). Atoms in the order of the SMILES, hydrogens last

**CS(=O)(=O)[C@@H]1C=CCOO1**

Energy above the relaxed shape: 559 meV

18
positions, forces
C -1.183 -0.364 -1.741 -3 -8 0
S -1.579 0.925 -0.606 -6 76 -18
O -1.221 2.184 -1.197 -30 -32 -3
O -2.905 0.705 -0.117 11 -13 5
C -0.436 0.734 0.797 -12 209 -58
C 0.991 0.975 0.424 986 3493 -1281
C 1.887 0.006 0.593 104 197 -81
C 1.438 -1.353 1.027 -29 1 18
O 0.054 -1.520 0.777 -33 -29 -12
O -0.624 -0.460 1.510 53 -14 9
H -1.844 -0.199 -2.589 -4 9 -10
H -1.380 -1.321 -1.271 1 -8 3
H -0.144 -0.270 -2.041 12 1 4
H -0.803 1.513 1.472 1 -21 -12
H 1.302 2.153 -0.015 -1049 -3862 1434
H 2.939 0.170 0.406 -5 -11 9
H 1.661 -1.547 2.079 4 11 4
H 1.902 -2.132 0.421 -1 1 -10

**NCCC(=O)CO**

Energy above the relaxed shape: 4481 meV

16
positions, forces
N 0.930 1.978 -0.412 3205 2370 45
C -0.006 1.466 0.503 -2003 9852 6178
C -0.840 0.399 0.186 4661 -513 -6507
C 0.093 -0.699 0.080 544 -2765 323
O 1.196 -0.583 0.622 -1186 -1662 -1387
C -0.457 -1.991 -0.674 5147 -844 13150
O 0.425 -3.057 -0.435 -3144 -2705 -3223
H 1.160 3.062 -0.134 -828 -3670 -942
H 1.811 1.481 -0.170 -480 579 -730
H 0.364 1.580 1.657 -779 -1074 -2527
H -0.828 2.479 0.570 1748 -2547 -61
H -1.162 0.601 -0.835 -609 -187 -156
H -1.571 0.264 0.759 -5959 -1244 4713
H -0.549 -1.862 -1.540 -1719 2194 -12717
H -1.246 -2.382 -0.164 -3331 221 1008
H 1.117 -2.746 0.005 4732 1992 2833